**Reaction enthalpies from bond strengths, calculated (isolated molecules, 298.15 K, bond dissociation enthalpies in kcal/mol, ±0.6 kcal/mol)**

CC(=O)NCCc1cccc(C(C)=O)c1 + Br → CC(=O)NCCc1cccc(Br)c1 + CC=O
Broken: C-C in CC(=O)NCCc1cccc(C(C)=O)c1 98.1, Br-H in Br 87.2
Formed: C-Br in CC(=O)NCCc1cccc(Br)c1 82.3, C-H in CC=O 89.1
ΔH = 185.3 - 171.4 = 13.9 kcal/mol

CC(=O)NCCc1cccc(C(F)(F)F)c1 + Cl → FC(F)(F)c1cccc(Cl)c1 + CCNC(C)=O
Broken: C-C in CC(=O)NCCc1cccc(C(F)(F)F)c1 105.6, Cl-H in Cl 103.0
Formed: C-Cl in FC(F)(F)c1cccc(Cl)c1 96.5, C-H in CCNC(C)=O 102.1
ΔH = 208.6 - 198.6 = 10.0 kcal/mol

CC(=O)NCCc1cccc(C)c1 + N → Cc1cccc(N)c1 + CCNC(C)=O
Broken: C-C in CC(=O)NCCc1cccc(C)c1 104.6, N-H in N 107.2
Formed: C-N in Cc1cccc(N)c1 103.8, C-H in CCNC(C)=O 102.1
ΔH = 211.8 - 205.9 = 5.9 kcal/mol

CC(=O)NCCc1cccc(N(C)C)c1 + N → CC(=O)NCCc1cccc(N)c1 + CNC
Broken: C-N in CC(=O)NCCc1cccc(N(C)C)c1 94.8, N-H in N 107.2
Formed: C-N in CC(=O)NCCc1cccc(N)c1 104.4, N-H in CNC 93.8
ΔH = 202.0 - 198.2 = 3.8 kcal/mol